Computed electron affinities of radicals (isolated molecules, 298.15 K, machine-learned potential, ±0.6 kcal/mol)

radical,anion,electron affinity (kcal/mol)
C#C[C](NC(=O)c1ccccc1)C(C)=O,C#C[C-](NC(=O)c1ccccc1)C(C)=O,49.7
C#CC(NC(=O)c1ccccc1)C([CH2])=O,C#CC(NC(=O)c1ccccc1)C([CH2-])=O,61.1
C#CC([N]C(=O)c1ccccc1)C(C)(C)C,C#CC([N-]C(=O)c1ccccc1)C(C)(C)C,74.0
C#CC([N]C(=O)c1ccccc1)C(C)C,C#CC([N-]C(=O)c1ccccc1)C(C)C,74.2
[C]#CC(NC(=O)c1ccccc1)C(C)(C)C,[C-]#CC(NC(=O)c1ccccc1)C(C)(C)C,79.2
[C]#CC(NC(=O)c1ccccc1)C(C)C,[C-]#CC(NC(=O)c1ccccc1)C(C)C,79.4
C#CC([N]C(=O)c1ccccc1)C(C)=O,C#CC([N-]C(=O)c1ccccc1)C(C)=O,80.3
C#CC([N]C(=O)c1ccccc1)C(F)(F)F,C#CC([N-]C(=O)c1ccccc1)C(F)(F)F,83.6
[C]#CC(NC(=O)c1ccccc1)C(C)=O,[C-]#CC(NC(=O)c1ccccc1)C(C)=O,83.8
[C]#CC(NC(=O)c1ccccc1)C(F)(F)F,[C-]#CC(NC(=O)c1ccccc1)C(F)(F)F,86.3